Computed enthalpies of isomers (gas phase, 298.15 K, from a machine-learned potential, ±0.3 kcal/mol)

**C18H24N2OS**

isomer: enthalpy above the lowest of these (kcal/mol)
- C(=C/N(Cc1ccccn1)[C@@H]1CCCO1)/[C@H]1CS[C@@H]2CC[C@H]12: 2.0
- C(=C\N(Cc1ccccn1)[C@@H]1CCCO1)/[C@@H]1CS[C@H]2CC[C@@H]12: 0.0

**C14H23N**

- C(=N/[C@@H]1CC[C@@H]2CCC[C@H]2C1)/C1CCC1: 0.9
- C(=N/[C@@H]1CC[C@@H]2CCC[C@@H]2C1)/C1CCC1: 0.5
- C(=N/[C@@H]1CC[C@H]2CCC[C@@H]2C1)/C1CCC1: 0.0
- C(=N\[C@@H]1CC[C@@H]2CCC[C@@H]2C1)/C1CCC1: 0.0

**C14H27FN2O2S**

- CN[C@@H]1[C@@H](F)CC[C@@H]2C[C@H](S(C)(=O)=O)N[C@]21C(C)(C)C: 11.5
- CN[C@@H]1[C@@H](F)CC[C@@H]2C[C@@H](S(C)(=O)=O)N[C@]21C(C)(C)C: 8.0
- CN[C@@H]1[C@@H](F)CC[C@H]2C[C@@H](S(C)(=O)=O)N[C@]21C(C)(C)C: 2.0
- CN[C@@H]1[C@@H](F)CC[C@@H]2C[C@H](S(C)(=O)=O)N[C@@]21C(C)(C)C: 0.0

**C12H13NO4**

- CCCC(=O)c1c(/C=N\O)ccc(C=O)c1O: 2.9
- CCCC(=O)c1c(/C=N/O)ccc(C=O)c1O: 0.0

**C10H9F3O**

- O/C(=C/c1ccccc1)CC(F)(F)F: 1.8
- O/C(=C\c1ccccc1)CC(F)(F)F: 0.0

**C7H5N**

- C#CCC=C=CC#N: 82.9
- benzonitrile, N#Cc1ccccc1: 0.0